**Reaction thermochemistry (computed, gas phase, 298.15 K, ±2 kJ/mol)**

reaction: ΔH (kJ/mol) | Gibbs energy of reaction (kJ/mol)
OC(Cl)c1ccco1 + ClCl → OC(Cl)c1ccc(Cl)o1 + Cl: -108.9 | -106.7
OC(Cl)c1ccco1 → O=C(Cl)c1ccco1 + [H][H]: 38.0 | 2.9
OC(Cl)c1ccco1 + C → Cc1ccco1 + OCCl: 11.8 | 2.7
OC(Cl)c1ccco1 + O → OC(O)c1ccco1 + Cl: -2.0 | 0.6